Enthalpies of homolysis of CC(=O)CC1C(=O)NC(=O)C1C(C)C (computed, isolated molecules, 298.15 K, machine-learned potential, ±0.03 eV):

bond  radicals formed                                        enthalpy of homolysis (eV)
C-C   [CH2]C(C)=O + CC(C)C1[CH]C(=O)NC1=O                    3.480
C-C   CC(=O)CC1[CH]C(=O)NC1=O + C[CH]C (isopropyl radical)   3.643
C-C   C[C]=O (acetyl radical) + [CH2]C1C(=O)NC(=O)C1C(C)C    3.710
C-C   [CH3] (methyl radical) + CC(C)C1C(=O)NC(=O)C1C[C]=O    3.744
C-C   C[CH]C1C(=O)NC(=O)C1CC(C)=O + [CH3] (methyl radical)   3.828
C-H   CC(=O)C[C]1C(=O)NC(=O)C1C(C)C + [H] (hydrogen atom)    3.982
C-H   CC(=O)CC1[C](C(C)C)C(=O)NC1=O + [H] (hydrogen atom)    3.989
C-H   CC(=O)[CH]C1C(=O)NC(=O)C1C(C)C + [H] (hydrogen atom)   4.076
C-H   C[C](C)C1C(=O)NC(=O)C1CC(C)=O + [H] (hydrogen atom)    4.200
C-H   [CH2]C(=O)CC1C(=O)NC(=O)C1C(C)C + [H] (hydrogen atom)  4.212
C-H   [CH2]C(C)C1C(=O)NC(=O)C1CC(C)=O + [H] (hydrogen atom)  4.403
N-H   CC(=O)CC1C(=O)[N]C(=O)C1C(C)C + [H] (hydrogen atom)    5.276